## Proton affinities of CC(=O)NC1CC(C(C)(C)C)CO1, computed (gas phase, 298.15 K, machine-learned potential, ±0.6 kcal/mol)

ion formed	atom	proton affinity (kcal/mol)
CC(=[OH+])NC1CC(C(C)(C)C)CO1	O	223.1